**Geometry, calculated (isolated molecules, Å, at the energy minimum)**

**C=C(F)/C=C/C(F)(F)F, C5H4F4**

13
C=C(F)/C=C/C(F)(F)F
C -2.12 0.15 1.64
C -1.31 -0.41 0.75
F -1.56 -1.65 0.29
C -0.12 0.20 0.19
C 0.67 -0.41 -0.70
C 1.89 0.24 -1.26
F 2.10 1.46 -0.77
F 2.98 -0.49 -1.00
F 1.80 0.35 -2.59
H -1.92 1.14 2.00
H -2.99 -0.38 2.00
H 0.12 1.20 0.54
H 0.46 -1.40 -1.07

Rotational constants (GHz): 3.639, 0.765, 0.710

**C=C(F)/C=C\C(F)(F)F, C5H4F4**

13
C=C(F)/C=C\C(F)(F)F
C -2.15 0.78 -1.09
C -1.02 0.21 -0.68
F -0.51 -0.82 -1.37
C -0.26 0.64 0.48
C 0.88 0.15 0.98
C 1.70 -0.99 0.44
F 2.15 -0.77 -0.80
F 2.79 -1.15 1.22
F 1.05 -2.15 0.44
H -2.66 0.42 -1.97
H -2.56 1.61 -0.54
H -0.71 1.47 1.01
H 1.30 0.60 1.87

Rotational constants (GHz): 3.594, 1.047, 0.945

**NC/C=C/C=C/C=C/C(=O)O, C8H11NO2**

22
NC/C=C/C=C/C=C/C(=O)O
N -1.26 4.64 -0.62
C -1.74 3.37 -1.18
C -1.36 2.25 -0.27
C -0.66 1.18 -0.66
C -0.30 0.09 0.23
C 0.40 -0.99 -0.15
C 0.76 -2.05 0.76
C 1.46 -3.14 0.40
C 1.78 -4.17 1.40
O 1.46 -4.16 2.56
O 2.49 -5.18 0.85
H -0.25 4.66 -0.63
H -1.58 5.42 -1.19
H -2.83 3.44 -1.24
H -1.37 3.16 -2.19
H -1.67 2.35 0.77
H -0.34 1.09 -1.69
H -0.62 0.17 1.27
H 0.73 -1.08 -1.18
H 0.43 -1.97 1.79
H 1.82 -3.29 -0.60
H 2.66 -5.81 1.57

Rotational constants (GHz): 6.224, 0.243, 0.238

**NC/C=C/C=C/C=C\C(=O)O, C8H11NO2**

22
NC/C=C/C=C/C=C\C(=O)O
N -3.50 2.23 2.21
C -3.35 1.46 0.98
C -1.95 1.58 0.48
C -1.15 0.53 0.23
C 0.21 0.66 -0.25
C 1.01 -0.40 -0.51
C 2.36 -0.21 -0.98
C 3.27 -1.16 -1.27
C 3.03 -2.61 -1.16
O 2.02 -3.16 -0.79
O 4.13 -3.30 -1.52
H -4.46 2.21 2.53
H -2.94 1.82 2.94
H -3.61 0.40 1.08
H -4.03 1.89 0.24
H -1.57 2.59 0.34
H -1.53 -0.48 0.38
H 0.58 1.66 -0.41
H 0.65 -1.41 -0.36
H 2.67 0.82 -1.11
H 4.25 -0.88 -1.62
H 3.90 -4.23 -1.42

Rotational constants (GHz): 4.230, 0.288, 0.274

**NC/C=C/C=C\C=C\C(=O)O, C8H11NO2**

22
NC/C=C/C=C\C=C\C(=O)O
N -2.10 3.16 2.36
C -1.71 2.91 0.97
C -1.97 1.51 0.50
C -1.01 0.65 0.12
C -1.29 -0.70 -0.30
C -0.39 -1.63 -0.69
C 1.04 -1.42 -0.75
C 1.90 -2.37 -1.14
C 3.35 -2.09 -1.16
O 3.87 -1.04 -0.86
O 4.06 -3.16 -1.58
H -1.67 2.48 2.97
H -3.10 3.04 2.47
H -2.25 3.62 0.35
H -0.65 3.14 0.87
H -3.00 1.18 0.50
H 0.02 0.99 0.14
H -2.34 -0.98 -0.30
H -0.75 -2.60 -0.99
H 1.45 -0.46 -0.46
H 1.58 -3.36 -1.44
H 4.98 -2.88 -1.57

Rotational constants (GHz): 2.647, 0.318, 0.289

**C#Cc1ncc(OC)cn1, C7H6N2O**

16
C#Cc1ncc(OC)cn1
C 3.42 -0.55 2.77
C 2.53 -0.34 1.98
C 1.47 -0.07 1.05
N 1.61 1.01 0.26
C 0.64 1.24 -0.60
C -0.49 0.42 -0.69
O -1.43 0.76 -1.60
C -2.57 -0.07 -1.67
C -0.54 -0.67 0.17
N 0.44 -0.92 1.04
H 4.20 -0.74 3.46
H 0.73 2.10 -1.25
H -3.20 0.35 -2.44
H -2.29 -1.09 -1.95
H -3.11 -0.08 -0.72
H -1.37 -1.36 0.18

Rotational constants (GHz): 5.125, 0.746, 0.654